## Proton affinities of CSc1csnn1 (calculated, gas phase, 298.15 K, machine-learned potential, ±1.8 kJ/mol)

ion formed: atom | proton affinity (kJ/mol)
- CSc1csn[nH+]1: N | 879.0
- CSc1cs[nH+]n1: N | 854.2
- C[SH+]c1csnn1: S | 797.1